Conformers of C[C@H](c1cnoc1)[C@@]1(C(F)F)C[C@@H]1B(O)OC(=O)NC(C)(C)C, computed (gas phase, atoms numbered as in the SMILES, hydrogens last, ±0.4 kJ/mol)

conformer: shape | ΔE (kJ/mol)
- 1: C1-C2-C3-C4 -44°; C1-C2-C8-C9 -82°; C2-C8-C9-F10 54°; C12-C13-B14-O15 -18°; C13-B14-O15-H34 -180°; hydrogen bond O15-H···O18 1.80 Å | 0.0
- 2: C1-C2-C3-C4 -42°; C1-C2-C8-C9 -53°; C2-C8-C9-F10 73°; C12-C13-B14-O15 162°; C13-B14-O15-H34 -180°; hydrogen bond O15-H···O18 1.83 Å | 5.4
- 3: C1-C2-C3-C4 -177°; C1-C2-C8-C9 62°; C2-C8-C9-F10 69°; C12-C13-B14-O15 -154°; C13-B14-O15-H34 -178°; hydrogen bond O15-H···O18 1.82 Å | 7.0
- 4: C1-C2-C3-C4 -44°; C1-C2-C8-C9 77°; C2-C8-C9-F10 -175°; C12-C13-B14-O15 -161°; C13-B14-O15-H34 -179°; hydrogen bond O15-H···O18 1.83 Å | 7.7
- 5: C1-C2-C3-C4 -64°; C1-C2-C8-C9 -178°; C2-C8-C9-F10 -99°; C12-C13-B14-O15 2°; C13-B14-O15-H34 -177° | 20.9